Calculated proton affinities (gas phase, 298.15 K, from a machine-learned potential, ±2 kJ/mol):

**Brc1cc(-c2ccccc2)on1**

{"ion_formed": "Brc1cc(-c2ccccc2)o[nH+]1", "atom": "N", "proton_affinity_kj_per_mol": 872}

**CC(=O)NCC=Cc1cccc([N+](=O)[O-])c1**

{"ion_formed": "CC(=[OH+])NCC=Cc1cccc([N+](=O)[O-])c1", "atom": "O", "proton_affinity_kj_per_mol": 909}

**CSc1ccc([N+](=O)[O-])[nH]1**

{"ion_formed": "C[SH+]c1ccc([N+](=O)[O-])[nH]1", "atom": "S", "proton_affinity_kj_per_mol": 782}

**CC(C)(C)C(N)C(=O)NC[N+](=O)[O-]**

{"ion_formed": "CC(C)(C)C([NH3+])C(=O)NC[N+](=O)[O-]", "atom": "N", "proton_affinity_kj_per_mol": 917}
{"ion_formed": "CC(C)(C)C(N)C(=[OH+])NC[N+](=O)[O-]", "atom": "O", "proton_affinity_kj_per_mol": 887}

**O=[N+]([O-])c1ccc(-c2cc(Br)on2)cc1**

{"ion_formed": "O=[N+]([O-])c1ccc(-c2cc(Br)o[nH+]2)cc1", "atom": "N", "proton_affinity_kj_per_mol": 840}

**N#CCC[SiH2]C1CC1**

{"ion_formed": "[NH+]#CCC[SiH2]C1CC1", "atom": "N", "proton_affinity_kj_per_mol": 809}

**O=[N+]([O-])c1ccc(-c2ccno2)cc1**

{"ion_formed": "O=[N+]([O-])c1ccc(-c2cc[nH+]o2)cc1", "atom": "N", "proton_affinity_kj_per_mol": 849}

**CCC(C)=CCN**

{"ion_formed": "CCC(C)=CC[NH3+]", "atom": "N", "proton_affinity_kj_per_mol": 934}

**N#CC1CN(O)CCO1**

{"ion_formed": "N#CC1C[NH+](O)CCO1", "atom": "N", "proton_affinity_kj_per_mol": 860}
{"ion_formed": "[NH+]#CC1CN(O)CCO1", "atom": "N", "proton_affinity_kj_per_mol": 803}
{"ion_formed": "N#CC1CN([OH2+])CCO1", "atom": "O", "proton_affinity_kj_per_mol": 759}
{"ion_formed": "N#CC1CN(O)CC[OH+]1", "atom": "O", "proton_affinity_kj_per_mol": 756}

**N#CCC=CC(=O)CO**

{"ion_formed": "N#CCC=CC(=O)C[OH2+]", "atom": "O", "proton_affinity_kj_per_mol": 805}
{"ion_formed": "[NH+]#CCC=CC(=O)CO", "atom": "N", "proton_affinity_kj_per_mol": 801}

**CN(C)C1COCO1**

{"ion_formed": "C[NH+](C)C1COCO1", "atom": "N", "proton_affinity_kj_per_mol": 942}
{"ion_formed": "CN(C)C1C[OH+]CO1", "atom": "O", "proton_affinity_kj_per_mol": 804}